# Computed acidities (isolated molecules, 298.15 K, machine-learned potential, ±2 kJ/mol)

## CCc1cccc(NCC(F)(F)F)c1

| ion formed | atom | deprotonation enthalpy (kJ/mol) |
| --- | --- | --- |
| CCc1cccc([N-]CC(F)(F)F)c1 | N | 1476.7 |

## CCc1cccc(NCC(N)=O)c1

| ion formed | atom | deprotonation enthalpy (kJ/mol) |
| --- | --- | --- |
| CCc1cccc(NCC([NH-])=O)c1 | N | 1464.6 |
| CCc1cccc([N-]CC(N)=O)c1 | N | 1475.3 |
| CCc1cccc(N[CH-]C(N)=O)c1 | C | 1534.9 |

## CCc1cccc(NCCN)c1

| ion formed | atom | deprotonation enthalpy (kJ/mol) |
| --- | --- | --- |
| CCc1cccc([N-]CCN)c1 | N | 1508.9 |
| CCc1cccc(NCC[NH-])c1 | N | 1600.0 |

## CCc1cccc(NCCO)c1

| ion formed | atom | deprotonation enthalpy (kJ/mol) |
| --- | --- | --- |
| CCc1cccc([N-]CCO)c1 | N | 1486.3 |
| CCc1cccc(NCC[O-])c1 | O | 1517.8 |